**Conformers (calculated, isolated molecules, atoms numbered as in the SMILES, hydrogens last, from a machine-learned potential, ±0.1 kcal/mol)**

**C/C(=C/C(N)=O)c1ccc(Cl)cc1**

conformer,shape,ΔE (kcal/mol)
1,C2-C3-C4-N5 -42°; C3-C4-N5-H18 14°; C1-C2-C7-C8 121°,0.00
2,C2-C3-C4-N5 -173°; C3-C4-N5-H18 11°; C1-C2-C7-C8 -117°,1.14

**C/C(=C/C1CC1)B(O)O**

conformer,shape,ΔE (kcal/mol)
1,C2-C3-C4-C5 -148°; C1-C2-B7-O8 -178°; C2-B7-O8-H19 180°; C2-B7-O9-H20 0°,0.00
2,C2-C3-C4-C5 -176°; C1-C2-B7-O8 153°; C2-B7-O8-H19 -2°; C2-B7-O9-H20 177°,0.51
3,C2-C3-C4-C5 165°; C1-C2-B7-O8 -17°; C2-B7-O8-H19 178°; C2-B7-O9-H20 -1°,0.54

**C/C(=C\C1CC1)B(O)O**

conformer,shape,ΔE (kcal/mol)
1,C2-C3-C4-C5 -146°; C1-C2-B7-O8 180°; C2-B7-O8-H19 -180°; C2-B7-O9-H20 0°,0.00
2,C2-C3-C4-C5 -145°; C1-C2-B7-O8 179°; C2-B7-O8-H19 180°; C2-B7-O9-H20 180°,2.74
3,C2-C3-C4-C5 -146°; C1-C2-B7-O8 179°; C2-B7-O8-H19 180°; C2-B7-O9-H20 180°,2.81
4,C2-C3-C4-C5 147°; C1-C2-B7-O8 0°; C2-B7-O8-H19 180°; C2-B7-O9-H20 180°,2.82

**C/C(=C/C1CC1)Oc1ccccc1**

conformer,shape,ΔE (kcal/mol)
1,C2-C3-C4-C5 146°; C1-C2-O7-C8 -74°; C2-O7-C8-C9 161°,0.00
2,C2-C3-C4-C5 -143°; C1-C2-O7-C8 -76°; C2-O7-C8-C9 -19°,0.00
3,C2-C3-C4-C5 150°; C1-C2-O7-C8 -84°; C2-O7-C8-C9 168°,0.06

**C/C(=C\C1CC1)c1ccc(F)cc1**

conformer,shape,ΔE (kcal/mol)
1,C2-C3-C4-C5 67°; C1-C2-C7-C8 148°,0.00
2,C2-C3-C4-C5 -32°; C1-C2-C7-C8 34°,2.40

**C/C(=C/C1CCC1)C(C)C**

conformer,shape,ΔE (kcal/mol)
1,C2-C3-C4-C5 83°; C1-C2-C8-C9 77°,0.00
2,C2-C3-C4-C5 79°; C1-C2-C8-C9 58°,1.13
3,C2-C3-C4-C5 120°; C1-C2-C8-C9 119°,1.39
4,C2-C3-C4-C5 -55°; C1-C2-C8-C9 62°,2.46
5,C2-C3-C4-C5 176°; C1-C2-C8-C9 80°,4.13